Calculated heats of reaction (isolated molecules, 298.15 K, ±0.5 to 1.3 kcal/mol)

| reaction | type | ΔH (kcal/mol) |
| --- | --- | --- |
| O=C(c1cccc(C#Cc2ccccn2)c1)c1cn(CO)nn1 + methanol, CO -> COC(O)(c1cccc(C#Cc2ccccn2)c1)c1cn(CO)nn1 | addition of methanol to the carbonyl group | -6.3 |
| O=C(c1cccc(C#Cc2ccccn2)c1)c1cn(CO)nn1 + nitric acid, O[N+](=O)[O-] -> O=C(c1cn(CO)nn1)c1cc(C#Cc2ccccn2)ccc1[N+](=O)[O-] + water, O | nitration of the aromatic ring with nitric acid | -26.2 |
| C#CCOC(=O)COS(C)(=O)=O + ammonia, N -> C#CCOC(=O)CN + CS(=O)(=O)O | exchange of methylsulfonyloxy for amino | -1.6 |
| C#CCOC(=O)COS(C)(=O)=O + chlorine, ClCl -> C#CCOC(=O)C(Cl)OS(C)(=O)=O + hydrogen chloride, Cl | chlorination of a saturated carbon | -23.9 |
| CP(C)CC(=N)Cl + methane, C -> CC(=N)Cl + CP(C)C | exchange of groups with methane | 1.8 |
| CP(C)CC(=N)Cl + methane, C -> CCP(C)C + N=CCl | exchange of groups with methane | 10.0 |
| CCc1cc(C2CC2)n[nH]1 + chlorine, ClCl -> CCc1cc(C2(Cl)CC2)n[nH]1 + hydrogen chloride, Cl | chlorination of a saturated carbon | -29.0 |
| CCc1cc(C2CC2)n[nH]1 + hydrogen, [H][H] -> CCc1cc(C(C)C)n[nH]1 | opening of the three-membered ring with hydrogen | -36.9 |
| C=Cc1coc(-c2ccccc2)n1 + hydrogen chloride, Cl -> ClCCc1coc(-c2ccccc2)n1 | addition of hydrogen chloride to the C=C bond | -12.6 |
| C=Cc1coc(-c2ccccc2)n1 + bromine, BrBr -> BrCC(Br)c1coc(-c2ccccc2)n1 | addition of bromine to the C=C bond | -25.8 |
| O=C(Br)C1CO1 + water, O -> O=C(Br)C(O)CO | opening of the epoxide with water | -24.6 |
| O=C(Br)C1CO1 + methane, C -> methyloxirane, CC1CO1 + O=CBr | exchange of groups with methane | 6.6 |
| N#Cc1cnco1 + methane, C -> hydrogen cyanide, C#N + Cc1cnco1 | exchange of groups with methane | 1.9 |
| N#Cc1cnco1 + water, O -> NC(=O)c1cnco1 | addition of water to the C≡N bond | -22.4 |
| OC(CS)C(O)C1CC1 + chlorine, ClCl -> OC(C1CC1)C(O)(Cl)CS + hydrogen chloride, Cl | chlorination of a saturated carbon | -34.3 |
| OC(CS)C(O)C1CC1 + methane, C -> CC(O)C1CC1 + OCCS | exchange of groups with methane | 7.3 |
| CN(C)CC(C(=O)NCC(F)(F)F)C(C)(C)C + methane, C -> neopentane, CC(C)(C)C + CN(C)CCC(=O)NCC(F)(F)F | exchange of groups with methane | 0.3 |
| CN(C)CC(C(=O)NCC(F)(F)F)C(C)(C)C + chlorine, ClCl -> CN(C)C(Cl)C(C(=O)NCC(F)(F)F)C(C)(C)C + hydrogen chloride, Cl | chlorination of a saturated carbon | -32.5 |
| ClC1COCSC1 -> C1=COCSC1 + hydrogen chloride, Cl | loss of hydrogen chloride | 12.9 |
| ClC1COCSC1 + hydrogen peroxide, OO -> O=S1COCC(Cl)C1 + water, O | oxidation of the sulfur atom with hydrogen peroxide | -48.2 |
| O=CNC(B(O)O)C(=O)O + water, O -> NC(B(O)O)C(=O)O + formic acid, O=CO | hydrolysis of the C(=O)-N bond | 5.0 |
| O=CNC(B(O)O)C(=O)O + chlorine, ClCl -> O=CNC(Cl)(B(O)O)C(=O)O + hydrogen chloride, Cl | chlorination of a saturated carbon | -25.4 |
| COCC(=O)Nc1cccc(C(C)C)c1 + chlorine, ClCl -> COCC(=O)Nc1cccc(C(C)C)c1Cl + hydrogen chloride, Cl | chlorination of the aromatic ring | -28.9 |
| COCC(=O)Nc1cccc(C(C)C)c1 + water, O -> CC(C)c1cccc(N)c1 + COCC(=O)O | hydrolysis of the C(=O)-N bond | 6.4 |